Vibrations (computed, gas phase, harmonic):

Fc1nc(OC(F)(F)F)n[nH]1, C3HF4N3O

Vibrational wavenumbers, cm⁻¹: 29, 84, 138, 229, 299, 367, 367, 450, 484, 500, 557, 627, 689, 704, 751, 753, 818, 935, 1039, 1100, 1169, 1253, 1254, 1298, 1321, 1438, 1514, 1612, 1645, 3685
Zero-point energy: 162 kJ/mol
Entropy at 298.15 K (vibrations below 60 cm^-1 counted as 60): 388.3 J/(mol K)
Rotational constants (GHz): 3.494, 0.595, 0.557

O=C(Cc1cc([C@@H](S)CO)sn1)[C@@H]1NCCc2cnsc21, C13H15N3O2S3

Vibrational wavenumbers, cm⁻¹: 7, 37, 43, 63, 77, 92, 102, 107, 137, 159, 199, 201, 230, 238, 252, 265, 298, 317, 348, 359, 367, 401, 445, 458, 468, 500, 521, 547, 573, 589, 609, 641, 653, 678, 681, 696, 720, 777, 779, 813, 836, 840, 847, 878, 903, 904, 918, 940, 948, 954, 994, 1012, 1024, 1068, 1092, 1108, 1114, 1151, 1159, 1172, 1201, 1221, 1230, 1244, 1247, 1260, 1261, 1271, 1295, 1312, 1323, 1352, 1384, 1394, 1412, 1422, 1435, 1440, 1461, 1466, 1478, 1501, 1509, 1521, 1573, 1598, 1770, 2685, 3013, 3019, 3021, 3038, 3053, 3084, 3084, 3105, 3106, 3115, 3183, 3220, 3520, 3772
Zero-point energy: 717 kJ/mol
Entropy at 298.15 K (vibrations below 60 cm^-1 counted as 60): 604.7 J/(mol K)
Rotational constants (GHz): 0.442, 0.188, 0.175

COC(=O)C[C@@H](C)CC#N, C7H11NO2

Vibrational wavenumbers, cm⁻¹: 33, 50, 114, 143, 152, 157, 183, 243, 291, 316, 356, 378, 401, 462, 571, 640, 714, 825, 890, 907, 914, 955, 985, 1042, 1085, 1120, 1178, 1186, 1214, 1216, 1240, 1270, 1332, 1345, 1382, 1422, 1425, 1466, 1482, 1485, 1498, 1508, 1508, 1512, 1787, 2293, 3036, 3049, 3065, 3068, 3073, 3093, 3114, 3119, 3124, 3151, 3184
Zero-point energy: 459 kJ/mol
Entropy at 298.15 K (vibrations below 60 cm^-1 counted as 60): 436.6 J/(mol K)
Rotational constants (GHz): 2.165, 0.752, 0.675

C=Cc1cccc(/C=C/CC(N)=O)c1, C12H13NO

Vibrational wavenumbers, cm⁻¹: 11, 27, 37, 54, 82, 123, 196, 207, 238, 258, 284, 314, 398, 424, 455, 481, 526, 534, 555, 583, 637, 668, 688, 720, 766, 806, 829, 888, 904, 917, 922, 926, 963, 991, 1000, 1014, 1017, 1067, 1098, 1103, 1114, 1189, 1193, 1206, 1262, 1299, 1315, 1332, 1337, 1355, 1356, 1372, 1457, 1466, 1474, 1525, 1619, 1626, 1649, 1682, 1703, 1769, 3053, 3112, 3133, 3152, 3158, 3160, 3177, 3178, 3191, 3206, 3247, 3603, 3744
Zero-point energy: 581 kJ/mol
Entropy at 298.15 K (vibrations below 60 cm^-1 counted as 60): 496.4 J/(mol K)
Rotational constants (GHz): 1.672, 0.255, 0.235

C=Cc1cccc(/C=C\CC(N)=O)c1, C12H13NO

Vibrational wavenumbers, cm⁻¹: 24, 49, 77, 86, 111, 128, 179, 212, 224, 230, 314, 409, 431, 454, 459, 469, 525, 548, 563, 592, 647, 691, 724, 730, 735, 768, 824, 906, 922, 929, 947, 952, 968, 991, 994, 1013, 1021, 1029, 1079, 1110, 1112, 1180, 1189, 1197, 1252, 1272, 1302, 1315, 1340, 1363, 1384, 1440, 1464, 1475, 1492, 1520, 1621, 1630, 1653, 1679, 1691, 1761, 3046, 3132, 3143, 3145, 3153, 3163, 3172, 3178, 3198, 3200, 3242, 3609, 3750
Zero-point energy: 583 kJ/mol
Entropy at 298.15 K (vibrations below 60 cm^-1 counted as 60): 484.7 J/(mol K)
Rotational constants (GHz): 1.034, 0.484, 0.340

CC(C)(C)[C@@H]1CCC[C@@H](CS(C)(=O)=O)[C@@]1(C)OCCl, C14H27ClO3S

Vibrational wavenumbers, cm⁻¹: 36, 47, 53, 70, 72, 103, 135, 149, 176, 193, 202, 212, 219, 249, 259, 266, 271, 289, 303, 325, 331, 337, 350, 357, 363, 394, 408, 422, 445, 466, 481, 492, 514, 527, 541, 588, 616, 691, 720, 758, 784, 788, 843, 861, 882, 888, 910, 937, 948, 954, 962, 973, 977, 987, 995, 1015, 1022, 1047, 1050, 1052, 1085, 1112, 1128, 1145, 1162, 1170, 1181, 1191, 1220, 1242, 1246, 1263, 1274, 1286, 1304, 1317, 1324, 1349, 1353, 1354, 1369, 1375, 1383, 1389, 1397, 1405, 1409, 1409, 1423, 1438, 1454, 1463, 1464, 1484, 1486, 1491, 1494, 1498, 1502, 1502, 1514, 1516, 1520, 1522, 1526, 2990, 3027, 3028, 3035, 3036, 3042, 3047, 3050, 3059, 3061, 3074, 3080, 3094, 3097, 3101, 3108, 3112, 3114, 3115, 3128, 3133, 3138, 3144, 3165, 3168, 3174, 3189
Zero-point energy: 1058 kJ/mol
Entropy at 298.15 K (vibrations below 60 cm^-1 counted as 60): 619.6 J/(mol K)
Rotational constants (GHz): 0.410, 0.236, 0.183